# Reaction enthalpies from bond strengths (computed, isolated molecules, 298.15 K, bond dissociation enthalpies in kJ/mol, ±2 kJ/mol)

Nc1ccc(C2OCOO2)cc1 + hydrogen sulfide (S) → NS + c1ccc(C2OCOO2)cc1
Broken: N-C in Nc1ccc(C2OCOO2)cc1 440, S-H in hydrogen sulfide (S) 380
Formed: N-S in NS 279, C-H in c1ccc(C2OCOO2)cc1 472
ΔH = 820 - 751 = 69 kJ/mol

O=C(O)C1OCOO1 + methane (C) → methanol (CO) + O=CC1OCOO1
Broken: O-C in O=C(O)C1OCOO1 452, C-H in methane (C) 438
Formed: O-C in methanol (CO) 384, C-H in O=CC1OCOO1 380
ΔH = 890 - 764 = 126 kJ/mol